Enthalpies of isomers, calculated (isolated molecules, 298.15 K)

C5H12N2O (±0.8 kJ/mol)

| isomer | relative enthalpy (kJ/mol) |
| --- | --- |
| CN(/C=C/CO)CN | 0 |
| CN(/C=C\CO)CN | 17 |

C15H27FN2O3S (±1.3 kJ/mol)

| isomer | relative enthalpy (kJ/mol) |
| --- | --- |
| COC[C@H]1S[C@H](F)C[C@@H]([C@H](O)[C@H]2C[C@H](C)CC[C@H]2N)N1C=O | 0 |
| COC[C@H]1S[C@@H](F)C[C@H]([C@@H](O)[C@H]2C[C@@H](C)CC[C@H]2N)N1C=O | 8 |
| COC[C@H]1S[C@H](F)C[C@H]([C@H](O)[C@@H]2C[C@@H](C)CC[C@@H]2N)N1C=O | 15 |
| COC[C@H]1S[C@H](F)C[C@@H]([C@@H](O)[C@@H]2C[C@@H](C)CC[C@@H]2N)N1C=O | 24 |

C5H10OS (±1.4 kJ/mol)

| isomer | relative enthalpy (kJ/mol) |
| --- | --- |
| CC(=O)C[C@H](C)S | 0 |
| C[C@H]1C[C@H](S)CO1 | 42 |
| CSCCCC=O | 45 |
| CS[C@H]1CCCO1 | 50 |
| C/C(S)=C/CCO | 72 |
| CC/C=C/[C@H](O)S | 74 |
| OCC/C=C/CS | 85 |
| C=CCSCCO | 98 |
| C/C=C/C[S@](C)=O | 130 |
| C=CCOCSC | 132 |
| C=CCSCOC | 133 |
| COC[C@H]1C[C@H]1S | 156 |

C8H10BFN2O3S (±1.1 kJ/mol)

| isomer | relative enthalpy (kJ/mol) |
| --- | --- |
| O/N=C\[C@H]1CS[C@H](B(O)O)c2c(F)c[nH]c21 | 0 |
| O/N=C/[C@H]1CS[C@@H](B(O)O)c2c(F)c[nH]c21 | 6 |
| O/N=C/[C@H]1CS[C@H](B(O)O)c2c(F)c[nH]c21 | 6 |
| O/N=C\[C@H]1CS[C@@H](B(O)O)c2c(F)c[nH]c21 | 11 |

C3H7ClN2 (±0.7 kJ/mol)

| isomer | relative enthalpy (kJ/mol) |
| --- | --- |
| C/N=N/CCCl | 0 |
| C/N=N\CCCl | 35 |

C4H6F2O2S2 (±1.9 kJ/mol)

| isomer | relative enthalpy (kJ/mol) |
| --- | --- |
| CS(=O)(=O)C(=S)CC(F)F | 0 |
| CS(=O)(=O)CC(=S)C(F)F | 4 |

C9H14O3 (±0.9 kJ/mol)

| isomer | relative enthalpy (kJ/mol) |
| --- | --- |
| C=C(COC)CO/C=C/C(C)=O | 0 |
| C=C(COC)CO/C=C\C(C)=O | 7 |

C9H12O5 (±1 kJ/mol)

| isomer | relative enthalpy (kJ/mol) |
| --- | --- |
| CC(=O)O[C@H]1C[C@H](C(=O)O)CCC1=O | 0 |
| CC(=O)O[C@H]1C[C@@H](C(=O)O)CCC1=O | 0 |